**Reaction thermochemistry (computed, gas phase, 298.15 K, ±0.4 to 1 kcal/mol)**

reaction	type	reaction enthalpy (kcal/mol)	ΔG (kcal/mol)	log10 K
CC(O)(F)C#N + methane, C -> hydrogen cyanide, C#N + CC(C)(O)F	exchange of groups with methane	-1.4	-1.6	1.2
CC(O)(F)C#N + methane, C -> acetonitrile, CC#N + CC(O)F	exchange of groups with methane	-3.6	-4.9	3.6
CC(O)(F)C#N -> C=C(F)C#N + water, O	loss of water	19.4	8.1	-6.0
CC(O)(F)C#N + water, O -> CC(O)(F)C(N)=O	addition of water to the C≡N bond	-25.2	-13.7	10.0
CC(O)(F)C#N + chlorine, ClCl -> N#CC(O)(F)CCl + hydrogen chloride, Cl	chlorination of a saturated carbon	-22.8	-22.4	16.4
CCC(C)(O)C#N + water, O -> CCC(C)(O)C(N)=O	addition of water to the C≡N bond	-21.6	-10.4	7.6
CCC(C)(O)C#N -> CC=C(C)C#N + water, O	loss of water	6.2	-5.5	4.0
CCC(C)(O)C#N + chlorine, ClCl -> CC(O)(C#N)CCCl + hydrogen chloride, Cl	chlorination of a saturated carbon	-28.2	-27.2	19.9
CCC(C)(O)C#N + chlorine, ClCl -> CCC(O)(C#N)CCl + hydrogen chloride, Cl	chlorination of a saturated carbon	-27.2	-26.5	19.5
CCC(C)(O)C#N + methane, C -> ethane, CC + CCC(O)C#N	exchange of groups with methane	7.3	6.1	-4.5
CCC(C)(O)C#N -> C=C(C#N)CC + water, O	loss of water	9.9	-1.6	1.1
CCC(O)(C#N)C[Si](C)(C)C -> CC=C(C#N)C[Si](C)(C)C + water, O	loss of water	4.9	-7.1	5.2
CCC(O)(C#N)C[Si](C)(C)C + methane, C -> hydrogen cyanide, C#N + CCC(C)(O)C[Si](C)(C)C	exchange of groups with methane	7.9	8.0	-5.8
CCC(O)(C#N)C[Si](C)(C)C + chlorine, ClCl -> CC(Cl)C(O)(C#N)C[Si](C)(C)C + hydrogen chloride, Cl	chlorination of a saturated carbon	-29.8	-28.7	21.0
CCC(O)(C#N)C[Si](C)(C)C -> CCC(C#N)=C[Si](C)(C)C + water, O	loss of water	7.2	-4.7	3.5
CCC(O)(C#N)C[Si](C)(C)C + chlorine, ClCl -> CCC(O)(C#N)C[Si](C)(C)CCl + hydrogen chloride, Cl	chlorination of a saturated carbon	-26.2	-25.1	18.4
CCC(O)(C#N)C[Si](C)(C)C + methane, C -> propane, CCC + C[Si](C)(C)CC(O)C#N	exchange of groups with methane	7.3	4.8	-3.5
CCC(O)(C#N)C[Si](C)(C)C + water, O -> CCC(O)(C[Si](C)(C)C)C(N)=O	addition of water to the C≡N bond	-21.5	-9.8	7.2
CCC(O)(C#N)Cc1ccc(C#N)cc1 + chlorine, ClCl -> CC(Cl)C(O)(C#N)Cc1ccc(C#N)cc1 + hydrogen chloride, Cl	chlorination of a saturated carbon	-28.5	-27.6	20.2
CCC(O)(C#N)Cc1ccc(C#N)cc1 + chlorine, ClCl -> CCC(O)(C#N)Cc1ccc(C#N)cc1Cl + hydrogen chloride, Cl	chlorination of the aromatic ring	-27.1	-26.2	19.2
CCC(O)(C#N)Cc1ccc(C#N)cc1 + nitric acid, O[N+](=O)[O-] -> CCC(O)(C#N)Cc1ccc(C#N)cc1[N+](=O)[O-] + water, O	nitration of the aromatic ring with nitric acid	-24.0	-21.9	16.1
CCC(O)(C#N)Cc1ccc(C#N)cc1 -> CCC(C#N)=Cc1ccc(C#N)cc1 + water, O	loss of water	7.2	-4.5	3.3
CCC(O)(C#N)Cc1ccc(C#N)cc1 + water, O -> CCC(O)(C#N)Cc1ccc(C(N)=O)cc1	addition of water to the C≡N bond	-18.2	-6.6	4.8
CCC(O)(C#N)Cc1ccc(C#N)cc1 + methane, C -> hydrogen cyanide, C#N + CCC(C)(O)Cc1ccc(C#N)cc1	exchange of groups with methane	6.6	6.4	-4.7
CCC(O)(C#N)Cc1ccc(C#N)cc1 + methane, C -> ethane, CC + CC(O)(C#N)Cc1ccc(C#N)cc1	exchange of groups with methane	3.1	2.1	-1.5
CCC(O)(C#N)Cc1ccc(C#N)cc1 -> CC=C(C#N)Cc1ccc(C#N)cc1 + water, O	loss of water	7.7	-4.2	3.1
CCCC(O)(C#N)CC -> CCC=C(C#N)CC + water, O	loss of water	6.2	-5.6	4.1
CCCC(O)(C#N)CC + water, O -> CCCC(O)(CC)C(N)=O	addition of water to the C≡N bond	-22.3	-11.0	8.0
CCCC(O)(C#N)CC + chlorine, ClCl -> CCCC(O)(C#N)CCCl + hydrogen chloride, Cl	chlorination of a saturated carbon	-28.7	-27.6	20.2
CCCC(O)(C#N)CC + chlorine, ClCl -> CCC(O)(C#N)CCCCl + hydrogen chloride, Cl	chlorination of a saturated carbon	-29.2	-28.4	20.8
CCCC(O)(C#N)CC + methane, C -> propane, CCC + CCCC(O)C#N	exchange of groups with methane	7.3	5.2	-3.8
CCCC(O)(C#N)CC -> CC=C(C#N)CCC + water, O	loss of water	7.0	-4.5	3.3
CCCC(O)(C#N)c1ccc(C#N)cc1 + chlorine, ClCl -> CCC(Cl)C(O)(C#N)c1ccc(C#N)cc1 + hydrogen chloride, Cl	chlorination of a saturated carbon	-29.0	-27.9	20.4
CCCC(O)(C#N)c1ccc(C#N)cc1 + water, O -> CCCC(O)(C#N)c1ccc(C(N)=O)cc1	addition of water to the C≡N bond	-17.0	-5.6	4.1
CCCC(O)(C#N)c1ccc(C#N)cc1 + nitric acid, O[N+](=O)[O-] -> CCCC(O)(C#N)c1ccc(C#N)c([N+](=O)[O-])c1 + water, O	nitration of the aromatic ring with nitric acid	-22.0	-20.4	14.9
CCCC(O)(C#N)c1ccc(C#N)cc1 + nitric acid, O[N+](=O)[O-] -> CCCC(O)(C#N)c1ccc(C#N)cc1[N+](=O)[O-] + water, O	nitration of the aromatic ring with nitric acid	-21.4	-19.1	14.0
CCCC(O)(C#N)c1ccc(C#N)cc1 + chlorine, ClCl -> CCCC(O)(C#N)c1ccc(C#N)c(Cl)c1 + hydrogen chloride, Cl	chlorination of the aromatic ring	-27.0	-26.2	19.2
CCCC(O)(C#N)c1ccc(C#N)cc1 + methane, C -> ethane, CC + CCC(O)(C#N)c1ccc(C#N)cc1	exchange of groups with methane	2.7	1.8	-1.3
CCCC(O)(C#N)c1ccc(C#N)cc1 + methane, C -> hydrogen cyanide, C#N + CCCC(O)(C#N)c1ccc(C)cc1	exchange of groups with methane	7.7	6.6	-4.8
CCCC(O)(C#N)c1ccc(C#N)cc1 + chlorine, ClCl -> CCCC(O)(C#N)c1ccc(C#N)cc1Cl + hydrogen chloride, Cl	chlorination of the aromatic ring	-24.7	-23.9	17.5